Reaction enthalpies from bond strengths, computed (isolated molecules, 298.15 K, bond dissociation enthalpies in kcal/mol, ±0.5 kcal/mol):

NC(CCl)CBr + hydrogen chloride (Cl) -> NC(CCl)CCl + hydrogen bromide (Br); broken C-Br in NC(CCl)CBr 71.4, Cl-H in hydrogen chloride (Cl) 103.0; formed C-Cl in NC(CCl)CCl 85.0, Br-H in hydrogen bromide (Br) 87.2; ΔH 174.4 - 172.2 = 2.2 kcal/mol

C=Cc1cscn1 + hydrogen peroxide (OO) -> water (O) + C=C(O)c1cscn1; broken H-C in C=Cc1cscn1 106.9, O-O in hydrogen peroxide (OO) 50.1; formed H-O in water (O) 118.6, C-O in C=C(O)c1cscn1 107.9; ΔH 157.0 - 226.5 = -69.5 kcal/mol